Calculated molecules in contact (isolated molecules, best geometry found, against the relaxed molecules far apart, ±0.004 eV):

pair	binding energy (eV)	closest contact
C=C(C)[SiH2]C with CC(N)=O (acetamide)	0.225	H···O 2.47 Å
O=C(Cl)CF with Clc1ccccc1 (chlorobenzene)	0.225	H···C 2.77 Å